Acidities (calculated, isolated molecules, 298.15 K, machine-learned potential, ±2 kJ/mol)

**C=CC1CCN(N(C)C)C(=O)C1**

| ion formed | atom | deprotonation enthalpy (kJ/mol) |
| --- | --- | --- |
| C=CC1[CH-]C(=O)N(N(C)C)CC1 | C | 1547 |

**C=CC1CCN(N)C(=O)C1**

| ion formed | atom | deprotonation enthalpy (kJ/mol) |
| --- | --- | --- |
| C=CC1[CH-]C(=O)N(N)CC1 | C | 1543 |
| C=CC1CCN([NH-])C(=O)C1 | N | 1574 |

**C=CC1CCN(NC(C)=O)C(=O)C1**

| ion formed | atom | deprotonation enthalpy (kJ/mol) |
| --- | --- | --- |
| C=CC1CCN([N-]C(C)=O)C(=O)C1 | N | 1454 |
| C=CC1[CH-]C(=O)N(NC(C)=O)CC1 | C | 1516 |
| C=CC1CCN(NC([CH2-])=O)C(=O)C1 | C | 1537 |

**C=CC1CCN(OC(C)=O)C(=O)C1**

| ion formed | atom | deprotonation enthalpy (kJ/mol) |
| --- | --- | --- |
| C=CC1[CH-]C(=O)N(OC(C)=O)CC1 | C | 1512 |
| C=CC1CCN(OC([CH2-])=O)C(=O)C1 | C | 1519 |